Deprotonation enthalpies of c1ccc(CCNCC2CC2)cc1 (computed, gas phase, 298.15 K, machine-learned potential, ±2 kJ/mol):

{"ion_formed": "c1ccc(CC[N-]CC2CC2)cc1", "atom": "N", "deprotonation_enthalpy_kj_per_mol": 1608.5}